**Heats of reaction (calculated, isolated molecules, 298.15 K, ±4 kJ/mol)**

reaction: type, ΔH (kJ/mol), Gibbs energy of reaction (kJ/mol)
N#CN1CCNCC1 + water (O) → NC(=O)N1CCNCC1: addition of water to the C≡N bond, -121, -74
Oc1ccc(Cc2ccccc2)c(Br)c1 + chlorine (ClCl) → Oc1ccc(C(Cl)c2ccccc2)c(Br)c1 + hydrogen chloride (Cl): chlorination of a saturated carbon, -115, -111
CS(=O)(=O)CC(=O)C=CCCc1ccccc1 + water (O) → CS(=O)(=O)CC(=O)C(O)CCCc1ccccc1: addition of water to the C=C bond, -28, 19